Geometry and vibrations, computed (gas phase, Å, at the energy minimum)

**C#C[C@@H]1CO[C@@H](Br)C1, C6H7BrO**

15
C6H7BrO
C 0.7329 -0.2516 -1.1164
H -1.3523 1.0260 1.1685
C -0.1192 -1.6942 0.7494
C -0.3861 0.8010 0.7302
O 1.0233 1.1544 -1.0627
H 0.3992 -0.5076 -2.1200
Br -1.5156 2.2768 -1.4674
H 1.6533 -0.7815 -0.8867
H 0.3750 0.7758 1.5113
H -1.3261 -0.6238 -0.5727
C 0.1055 -2.6678 1.4232
H 0.4264 2.7454 0.0182
C -0.3688 -0.5127 -0.0651
H 0.2954 -3.5279 2.0155
C 0.0571 1.7878 -0.3253

Frequencies (harmonic, cm-1): 42, 97, 141, 208, 303, 314, 491, 501, 559, 597, 653, 657, 776, 864, 934, 954, 977, 1040, 1074, 1099, 1143, 1186, 1231, 1262, 1299, 1321, 1333, 1369, 1407, 1487, 1526, 2178, 3065, 3076, 3083, 3137, 3159, 3173, 3464
Zero-point energy: 73.2 kcal/mol
Entropy at 298.15 K (vibrations below 60 cm^-1 counted as 60): 380.1 J/(mol K)
Rotational constants (GHz): 3.583, 0.720, 0.672

**C#C[C@@H]1CO[C@H](Br)C1, C6H7BrO**

15
C6H7BrO
C -0.9890 1.5913 2.2972
H 0.6166 -1.2189 1.1408
H -0.9018 -2.0377 0.6820
H -1.7684 -0.0513 -0.3307
H 0.8057 1.4486 -0.5688
C 0.1770 0.6598 -0.9665
C -0.7813 0.0913 0.1087
O 0.3766 -1.6777 -0.8640
C -0.9062 0.9200 1.2998
C -0.1743 -1.2875 0.3912
C 0.9935 -0.5650 -1.3906
H -0.3775 1.0521 -1.8165
H 1.1320 -0.7033 -2.4547
Br 2.8589 -0.4067 -0.7019
H -1.0621 2.1851 3.1740

Frequencies (harmonic, cm-1): 13, 150, 162, 231, 275, 347, 493, 499, 553, 596, 655, 657, 755, 848, 927, 967, 1001, 1056, 1071, 1094, 1126, 1195, 1244, 1266, 1304, 1313, 1337, 1356, 1404, 1496, 1520, 2179, 3052, 3072, 3090, 3156, 3158, 3173, 3463
Zero-point energy: 73.3 kcal/mol
Entropy at 298.15 K (vibrations below 60 cm^-1 counted as 60): 375.3 J/(mol K)
Rotational constants (GHz): 2.608, 0.822, 0.722

**C#C[C@@H]1CO[C@H](C#N)C1, C7H7NO**

16
C7H7NO
C -0.0906 0.3118 -1.0576
H -2.2005 -3.5076 0.3185
H -0.1082 0.0516 1.7146
C 0.7770 -0.1677 1.1100
C 0.3798 -0.8727 -0.1876
H 0.2275 0.2087 -2.0907
C -1.4623 -2.7599 0.1666
N -1.2544 3.1582 0.5933
C -0.4407 2.4552 0.1680
C 0.5771 1.5334 -0.3788
H -1.1736 0.3971 -1.0353
H 1.5019 -0.7142 1.7045
O 1.3945 1.0298 0.6609
H 1.2791 -1.3074 -0.6244
C -0.6231 -1.9131 -0.0078
H 1.2164 2.0968 -1.0540

Frequencies (harmonic, cm-1): 20, 133, 150, 189, 231, 301, 454, 487, 525, 549, 578, 658, 660, 740, 808, 877, 952, 978, 1016, 1061, 1085, 1102, 1127, 1210, 1251, 1299, 1305, 1325, 1342, 1370, 1401, 1506, 1524, 2180, 2287, 3027, 3073, 3095, 3110, 3150, 3154, 3462
Zero-point energy: 78.3 kcal/mol
Entropy at 298.15 K (vibrations below 60 cm^-1 counted as 60): 376.8 J/(mol K)
Rotational constants (GHz): 3.151, 1.088, 0.970

**C#C[C@@H]1CO[C@H](C(=O)O)C1, C7H8O3**

18
C7H8O3
C -0.1765 1.1731 -0.6334
H -2.0627 1.0135 0.4039
C 0.6348 1.4510 0.6305
C 1.2359 -0.2840 -2.3623
H 1.7907 -0.8909 -3.0339
H 1.4720 -1.4086 1.0163
C -0.6265 -0.4690 1.0432
C -1.3288 0.3459 -0.0440
C -0.2705 -1.8820 0.5858
H 0.1835 2.2692 1.1966
H 1.6812 1.6692 0.4396
H -1.8227 -0.2948 -0.7678
H -0.5319 2.0966 -1.0878
O -1.1031 -2.6417 0.1770
O 1.0156 -2.2111 0.7173
C 0.5976 0.4000 -1.6030
H -1.2526 -0.5807 1.9291
O 0.5641 0.2444 1.3929

Frequencies (harmonic, cm-1): 46, 80, 120, 166, 227, 300, 331, 427, 470, 526, 568, 658, 666, 680, 714, 749, 780, 838, 850, 929, 965, 981, 1022, 1073, 1104, 1127, 1188, 1217, 1246, 1249, 1304, 1329, 1350, 1368, 1387, 1418, 1499, 1526, 1846, 2178, 3038, 3070, 3083, 3095, 3138, 3155, 3463, 3673
Zero-point energy: 88.9 kcal/mol
Entropy at 298.15 K (vibrations below 60 cm^-1 counted as 60): 394.3 J/(mol K)
Rotational constants (GHz): 1.850, 1.287, 1.081

**C#C[C@@H]1CO[C@@H](C(=O)OC)C1, C8H10O3**

21
C8H10O3
C 0.2366 1.2091 -0.9450
O -0.7235 2.0084 -1.4322
O 1.0702 0.6642 -1.6198
H 0.3902 -1.5386 -0.3162
H -1.5267 2.8206 -3.0936
C -0.7956 -0.1756 0.8526
H -0.7461 -4.4137 2.5516
H -0.3127 1.9595 0.9792
H -0.8376 1.1909 -3.3379
C -0.7040 2.1565 -2.8577
O 1.3250 0.7586 1.1578
C 0.0831 1.0382 0.5574
C 1.4973 -0.6534 1.3037
H -1.1725 -0.1121 1.8721
H 0.2421 2.5847 -3.1771
C 0.2288 -1.3116 0.7378
H -1.6344 -0.2842 0.1691
C -0.1542 -2.5297 1.4384
H 1.6152 -0.8792 2.3633
H 2.3882 -0.9637 0.7621
C -0.4693 -3.5291 2.0343

Frequencies (harmonic, cm-1): 34, 41, 78, 129, 145, 157, 217, 226, 305, 335, 394, 492, 500, 544, 652, 653, 667, 737, 804, 869, 893, 944, 953, 996, 1035, 1057, 1086, 1107, 1156, 1186, 1190, 1216, 1240, 1251, 1270, 1311, 1330, 1358, 1403, 1409, 1480, 1496, 1497, 1508, 1530, 1805, 2177, 3058, 3067, 3072, 3079, 3109, 3118, 3138, 3149, 3184, 3463
Zero-point energy: 106.2 kcal/mol
Entropy at 298.15 K (vibrations below 60 cm^-1 counted as 60): 438.2 J/(mol K)
Rotational constants (GHz): 2.469, 0.625, 0.580

**C#C[C@@H]1CO[C@H](C(=O)OC)C1, C8H10O3**

21
C8H10O3
H -1.1118 -3.4979 -1.8934
H -0.6110 2.9698 -0.7921
C -0.3334 2.4629 3.0715
C -0.4760 1.9483 -0.4490
C 0.9572 0.3231 0.5141
C 0.6388 0.0243 -0.9723
H 0.1847 -4.3110 -0.9721
H 1.5312 -0.2174 -1.5453
H -0.7026 2.7234 4.0319
C -0.4934 -3.4666 -1.0007
C -0.3286 -1.1400 -1.0610
H 1.4266 2.4295 0.3963
O 0.3414 -2.3020 -1.0173
O -1.5254 -1.0498 -1.1114
H 0.3409 -0.2819 1.1773
H -1.4340 1.5328 -0.1274
H 2.0000 0.1394 0.7551
C 0.5708 1.8056 0.6563
O 0.0701 1.1945 -1.5186
H -1.1344 -3.4568 -0.1231
C 0.0889 2.1696 1.9813

Frequencies (harmonic, cm-1): 27, 42, 118, 141, 148, 155, 220, 265, 274, 348, 398, 491, 507, 531, 652, 652, 702, 713, 772, 854, 887, 957, 965, 1008, 1044, 1059, 1088, 1098, 1158, 1186, 1204, 1218, 1245, 1252, 1292, 1307, 1324, 1346, 1391, 1406, 1479, 1497, 1503, 1509, 1526, 1813, 2177, 3043, 3067, 3068, 3079, 3103, 3140, 3144, 3150, 3183, 3464
Zero-point energy: 106.4 kcal/mol
Entropy at 298.15 K (vibrations below 60 cm^-1 counted as 60): 433.6 J/(mol K)
Rotational constants (GHz): 2.235, 0.630, 0.578